Calculated positions (Å), relaxed molecules. Atoms in no particular order

atom	x (Å)	y (Å)	z (Å)
H1	4.297	-1.905	-0.848
H2	1.238	-0.700	-1.196
N3	-2.491	2.682	-1.182
B4	2.547	-1.619	-0.079
C5	-2.387	0.500	-0.132
O6	3.830	-2.081	-0.028
O7	2.142	-1.018	-1.236
C8	-0.295	-0.343	0.768
H9	0.102	2.741	-0.616
C10	-0.395	1.829	-0.314
C11	1.655	-1.897	1.172
H12	-3.335	2.376	-1.637
H13	-2.174	-1.375	0.867
H14	-3.447	0.367	-0.308
H15	-1.952	3.295	-1.770
C16	0.439	-1.407	1.476
H17	-0.085	-1.822	2.331
C18	-1.757	1.668	-0.572
C19	0.319	0.841	0.351
H20	2.043	-2.648	1.853
H21	1.368	0.998	0.564
C22	-1.667	-0.479	0.533

Bonds of each atom but hydrogen, with their lengths:
N3: H12 1.006, H15 1.006, C18 1.392
B4: O6 1.365, O7 1.365, C11 1.561
C5: H14 1.083, C18 1.398, C22 1.385
O6: H1 0.960, B4 1.365
O7: H2 0.959, B4 1.365
C8: C16 1.474, C19 1.397, C22 1.399
C10: H9 1.082, C18 1.396, C19 1.389
C11: B4 1.561, C16 1.346, H20 1.085
C16: C8 1.474, C11 1.346, H17 1.085
C18: N3 1.392, C5 1.398, C10 1.396
C19: C8 1.397, C10 1.389, H21 1.082
C22: C5 1.385, C8 1.399, H13 1.082

Double bond: C11=C16
Aromatic bonds: C5:C18, C5:C22, C8:C19, C8:C22, C10:C18, C10:C19

SMILES: Nc1ccc(/C=C\B(O)O)cc1

Atoms in the order of the SMILES: N3, C18, C10, C19, C8, C16, C11, B4, O7, O6, C22, C5


atom	x (Å)	y (Å)	z (Å)
C1	1.436	-0.820	0.581
C2	-3.652	0.734	1.596
C3	0.395	-1.164	-0.471
C4	-1.735	-0.209	0.667
C5	0.390	0.361	-2.404
H6	2.250	-1.556	0.546
C7	-0.774	-0.212	-0.445
H8	3.252	1.847	1.009
H9	0.988	-0.854	1.580
H10	2.441	0.902	2.278
O11	-1.669	-0.961	1.614
O12	1.949	0.470	0.314
O13	-2.701	0.714	0.528
C14	-0.772	0.622	-1.492
H15	-1.494	1.411	-1.641
H16	0.507	-1.794	-2.537
H17	-4.160	-0.224	1.670
H18	3.739	0.164	1.313
H19	-3.158	0.946	2.541
C20	0.919	-1.001	-1.914
H21	0.100	0.346	-3.453
H22	1.134	1.150	-2.278
H23	0.071	-2.186	-0.269
H24	2.006	-1.065	-1.960
C25	2.893	0.859	1.282
H26	-4.353	1.521	1.346

Bonds of each atom but hydrogen, with their lengths:
C1: C3 1.519, H6 1.098, H9 1.095, O12 1.414
C2: O13 1.430, H17 1.087, H19 1.087, H26 1.083
C3: C1 1.519, C7 1.508, C20 1.544, H23 1.091
C4: C7 1.470, O11 1.211, O13 1.343
C5: C14 1.500, C20 1.541, H21 1.088, H22 1.092
C7: C3 1.508, C4 1.470, C14 1.339
O11: C4 1.211
O12: C1 1.414, C25 1.407
O13: C2 1.430, C4 1.343
C14: C5 1.500, C7 1.339, H15 1.080
C20: C3 1.544, C5 1.541, H16 1.089, H24 1.090
C25: H8 1.086, H10 1.095, O12 1.407, H18 1.095

Double bonds: C4=O11, C7=C14

SMILES: COC[C@@H]1CCC=C1C(=O)OC

Atoms in the order of the SMILES: C25, O12, C1, C3, C20, C5, C14, C7, C4, O11, O13, C2


atom	x (Å)	y (Å)	z (Å)
O1	1.861	0.901	0.747
H2	-2.118	1.178	3.245
H3	-1.918	0.182	0.285
O4	0.311	-0.158	-0.644
C5	0.551	-0.810	-2.890
C6	-0.259	0.407	1.587
C7	0.842	-0.036	0.683
O8	2.313	-0.964	-1.256
C9	-2.537	0.896	2.263
H10	-0.327	-1.448	-2.821
H11	1.207	-1.026	0.970
C12	-1.553	0.455	1.265
H13	0.223	0.168	-3.236
H14	0.067	0.695	2.579
H15	1.271	-1.230	-3.581
C16	1.177	-0.671	-1.539
O17	-3.728	0.956	2.054
H18	2.615	0.510	0.290

Bonds of each atom but hydrogen, with their lengths:
O1: C7 1.386, H18 0.964
O4: C7 1.434, C16 1.347
C5: H10 1.088, H13 1.088, H15 1.083, C16 1.495
C6: C7 1.492, C12 1.334, H14 1.083
C7: O1 1.386, O4 1.434, C6 1.492, H11 1.093
O8: C16 1.207
C9: H2 1.104, C12 1.469, O17 1.211
C12: H3 1.081, C6 1.334, C9 1.469
C16: O4 1.347, C5 1.495, O8 1.207
O17: C9 1.211

Double bonds: C6=C12, O8=C16, C9=O17

SMILES: CC(=O)O[C@@H](O)/C=C/C=O

Atoms in the order of the SMILES: C5, C16, O8, O4, C7, O1, C6, C12, C9, O17


atom	x (Å)	y (Å)	z (Å)
H1	2.817	0.217	0.216
C2	1.979	-0.194	0.778
H3	2.105	-1.277	0.825
Si4	0.346	0.260	-0.014
C5	0.254	-0.457	-1.737
H6	0.237	2.558	0.913
C7	-1.059	-0.441	0.994
H8	-1.461	-2.884	0.808
H9	2.041	0.192	1.798
H10	-0.741	2.425	-0.546
C11	-1.632	-1.829	0.715
H12	-1.123	-0.105	2.031
H13	-0.690	-0.202	-2.222
H14	1.064	-0.073	-2.359
C15	0.201	2.123	-0.087
H16	1.013	2.561	-0.669
H17	-3.296	-0.484	-0.080
H18	0.332	-1.545	-1.718
C19	-2.384	-0.847	0.352

Bonds of each atom but hydrogen, with their lengths:
C2: H1 1.089, H3 1.091, Si4 1.871, H9 1.092
Si4: C2 1.871, C5 1.868, C7 1.866, C15 1.870
C5: Si4 1.868, H13 1.092, H14 1.091, H18 1.091
C7: Si4 1.866, C11 1.527, H12 1.092, C19 1.527
C11: C7 1.527, H8 1.073, C19 1.289
C15: Si4 1.870, H6 1.091, H10 1.091, H16 1.091
C19: C7 1.527, C11 1.289, H17 1.072

Double bond: C11=C19

SMILES: C[Si](C)(C)C1C=C1

Atoms in the order of the SMILES: C5, Si4, C2, C15, C7, C11, C19